# Computed proton affinities (isolated molecules, 298.15 K, ±0.6 kcal/mol)

## Cc1cccc2ccc(C=O)cc12

ion formed: atom; proton affinity (kcal/mol)
- Cc1cccc2ccc(C=[OH+])cc12: O; 206.9

## Cc1cccc2ccc(N(C)C)cc12

- Cc1cccc2ccc([NH+](C)C)cc12: N; 227.4